Tautomeric equilibria, computed (gas phase, 298.15 K, ±0.5 kcal/mol)

tautomer A             tautomer B             ΔH (A to B) (kcal/mol)  ΔG (A to B) (kcal/mol)
CC(=O)NC(C)CCC#N       CC(O)=NC(C)CCC#N       13.4                    13.7
CC(=O)NC(C)CCC#N       C=C(O)NC(C)CCC#N       26.6                    26.8
O=C(O)CC=C=COc1ccccc1  OC(O)=CC=C=COc1ccccc1  17.8                    18.1